Calculated conformers (isolated molecules, atoms numbered as in the SMILES, hydrogens last, ±0.004 eV)

**NNc1cncc(Oc2ccccc2CCO)c1O**

| conformer | shape | energy above the lowest (eV) |
| --- | --- | --- |
| 1 | H20-N1-N2-C3 81°; N1-N2-C3-C4 126°; C6-C7-O8-C9 -103°; C7-O8-C9-C10 18°; C13-C14-C15-C16 -127°; hydrogen bond O19-H···O17 1.80 Å | 0.000 |
| 2 | H20-N1-N2-C3 35°; N1-N2-C3-C4 25°; C6-C7-O8-C9 29°; C7-O8-C9-C10 -104°; C13-C14-C15-C16 83° | 0.057 |
| 3 | H20-N1-N2-C3 84°; N1-N2-C3-C4 -26°; C6-C7-O8-C9 -19°; C7-O8-C9-C10 -71°; C13-C14-C15-C16 -97° | 0.057 |
| 4 | H20-N1-N2-C3 35°; N1-N2-C3-C4 25°; C6-C7-O8-C9 -1°; C7-O8-C9-C10 91°; C13-C14-C15-C16 97° | 0.102 |
| 5 | H20-N1-N2-C3 34°; N1-N2-C3-C4 26°; C6-C7-O8-C9 -41°; C7-O8-C9-C10 -48°; C13-C14-C15-C16 106° | 0.113 |

**NNc1cnccc1B(O)O**

| conformer | shape | energy above the lowest (eV) |
| --- | --- | --- |
| 1 | H12-N1-N2-C3 -38°; N1-N2-C3-C4 -22°; C7-C8-B9-O10 -6°; C8-B9-O10-H18 179°; C8-B9-O11-H19 -179°; hydrogen bond N2-H···O11 2.02 Å | 0.000 |
| 2 | H12-N1-N2-C3 -145°; N1-N2-C3-C4 -141°; C7-C8-B9-O10 56°; C8-B9-O10-H18 9°; C8-B9-O11-H19 -6° | 0.035 |
| 3 | H12-N1-N2-C3 145°; N1-N2-C3-C4 -24°; C7-C8-B9-O10 174°; C8-B9-O10-H18 -179°; C8-B9-O11-H19 179°; hydrogen bond N2-H···O10 2.00 Å | 0.041 |
| 4 | H12-N1-N2-C3 148°; N1-N2-C3-C4 159°; C7-C8-B9-O10 -71°; C8-B9-O10-H18 172°; C8-B9-O11-H19 -174° | 0.150 |

**NNc1cnccc1C(=O)N[C@@H]1NCCC[C@@]1(Cl)Br**

| conformer | shape | energy above the lowest (eV) |
| --- | --- | --- |
| 1 | H20-N1-N2-C3 106°; N1-N2-C3-C4 21°; C7-C8-C9-O10 164°; C8-C9-N11-C12 -175°; C9-N11-C12-N13 -112°; N11 on C12 equatorial; Cl18 on C17 axial; Br19 on C17 equatorial; hydrogen bond N2-H···O10 1.89 Å | 0.000 |
| 2 | H20-N1-N2-C3 -150°; N1-N2-C3-C4 10°; C7-C8-C9-O10 -29°; C8-C9-N11-C12 179°; C9-N11-C12-N13 -68°; N11 on C12 equatorial; Cl18 on C17 axial; Br19 on C17 equatorial; hydrogen bond N13-H···O10 2.30 Å | 0.084 |
| 3 | H20-N1-N2-C3 41°; N1-N2-C3-C4 17°; C7-C8-C9-O10 -148°; C8-C9-N11-C12 178°; C9-N11-C12-N13 37°; N11 on C12 equatorial; Cl18 on C17 axial; Br19 on C17 equatorial; hydrogen bond N2-H···O10 1.98 Å; hydrogen bond N13-H···O10 2.06 Å | 0.102 |
| 4 | H20-N1-N2-C3 82°; N1-N2-C3-C4 148°; C7-C8-C9-O10 128°; C8-C9-N11-C12 178°; C9-N11-C12-N13 -113°; N11 on C12 equatorial; Cl18 on C17 axial; Br19 on C17 equatorial; hydrogen bond N1-H···O10 2.15 Å | 0.112 |
| 5 | H20-N1-N2-C3 149°; N1-N2-C3-C4 -15°; C7-C8-C9-O10 119°; C8-C9-N11-C12 -24°; C9-N11-C12-N13 -78°; N11 on C12 equatorial; Cl18 on C17 axial; Br19 on C17 equatorial; hydrogen bond N2-H···O10 2.21 Å | 0.141 |

**NNc1cnccc1C(=O)N[C@@H]1NCCC[C@]1(Cl)Br**

| conformer | shape | energy above the lowest (eV) |
| --- | --- | --- |
| 1 | H20-N1-N2-C3 -100°; N1-N2-C3-C4 -17°; C7-C8-C9-O10 155°; C8-C9-N11-C12 -176°; C9-N11-C12-N13 -121°; N11 on C12 equatorial; Cl18 on C17 equatorial; Br19 on C17 axial; hydrogen bond N2-H···O10 1.93 Å | 0.000 |
| 2 | H20-N1-N2-C3 -77°; N1-N2-C3-C4 17°; C7-C8-C9-O10 -150°; C8-C9-N11-C12 -177°; C9-N11-C12-N13 -102°; N11 on C12 equatorial; Cl18 on C17 equatorial; Br19 on C17 axial; hydrogen bond N2-H···O10 1.97 Å | 0.016 |
| 3 | H20-N1-N2-C3 140°; N1-N2-C3-C4 -16°; C7-C8-C9-O10 154°; C8-C9-N11-C12 -176°; C9-N11-C12-N13 -66°; N11 on C12 axial; Cl18 on C17 axial; Br19 on C17 equatorial; hydrogen bond N2-H···O10 1.94 Å; hydrogen bond N13-H···O10 2.28 Å | 0.050 |
| 4 | H20-N1-N2-C3 144°; N1-N2-C3-C4 -18°; C7-C8-C9-O10 147°; C8-C9-N11-C12 172°; C9-N11-C12-N13 36°; N11 on C12 equatorial; Cl18 on C17 equatorial; Br19 on C17 axial; hydrogen bond N2-H···O10 1.96 Å; hydrogen bond N13-H···O10 2.09 Å | 0.137 |
| 5 | H20-N1-N2-C3 40°; N1-N2-C3-C4 17°; C7-C8-C9-O10 -133°; C8-C9-N11-C12 32°; C9-N11-C12-N13 -148°; N11 on C12 equatorial; Cl18 on C17 equatorial; Br19 on C17 axial; hydrogen bond N2-H···O10 2.09 Å | 0.154 |